# Bond strengths (computed, isolated molecules, 298.15 K, ±2 kJ/mol)

## CC(C)C(C=O)CS

| bond | radicals formed | bond dissociation enthalpy (kJ/mol) |
| --- | --- | --- |
| C-H | [CH2]C(C)C(C=O)CS + [H] | 425 |
| C-H | C[C](C)C(C=O)CS + [H] | 400 |
| C-H | CC(C)C([CH]S)C=O + [H] | 393 |
| C-H | CC(C)C([C]=O)CS + [H] | 374 |
| S-H | CC(C)C(C=O)C[S] + [H] | 367 |
| C-C | [CH3] + C[CH]C(C=O)CS | 365 |
| C-H | CC(C)[C](C=O)CS + [H] | 364 |
| C-C | CC(C)[CH]CS + [CH]=O | 339 |
| C-C | C[CH]C + O=C[CH]CS | 321 |
| C-S | [CH2]C(C=O)C(C)C + [SH] | 311 |
| C-C | CC(C)[CH]C=O + [CH2]S | 306 |

## c1cnc2c(n1)CCS2

| bond | radicals formed | bond dissociation enthalpy (kJ/mol) |
| --- | --- | --- |
| C-H | [c]1cnc2c(n1)CCS2 + [H] | 456 |
| C-H | [c]1cnc2c(n1)SCC2 + [H] | 454 |
| C-H | [CH]1Cc2nccnc2S1 + [H] | 382 |
| C-H | [CH]1CSc2nccnc21 + [H] | 353 |